Bond dissociation enthalpies of O=[N+]([O-])C=CC[SiH3], computed (gas phase, 298.15 K, machine-learned potential, ±0.4 kcal/mol):

bond: radicals formed; bond dissociation enthalpy (kcal/mol)
C-H: O=[N+]([O-])[C]=CC[SiH3] + [H]; 117.1
C-H: O=[N+]([O-])C=[C]C[SiH3] + [H]; 108.0
C-C: [CH]=C[N+](=O)[O-] + [CH2][SiH3]; 103.0
Si-H: O=[N+]([O-])C=CC[SiH2] + [H]; 92.2
C-H: O=[N+]([O-])C=C[CH][SiH3] + [H]; 85.4
C-N: O=[N+][O-] + [CH]=CC[SiH3]; 72.7
C-Si: [CH2]C=C[N+](=O)[O-] + [SiH3]; 71.6